Computed geometry (isolated molecules, Å, at the energy minimum)

CC(=O)OCCCCCC1CC1, C10H18O2

Rotational constants (GHz): 2.494, 0.247, 0.235

30
CC(=O)OCCCCCC1CC1 C10H18O2
C -1.4905 -1.5495 4.5165
C -0.1163 -1.0258 4.2216
O 0.8560 -1.1834 4.9145
O -0.0985 -0.3420 3.0645
C 1.1830 0.2017 2.6997
C 1.0221 0.9053 1.3740
C 0.6523 -0.0315 0.2330
C 0.5471 0.6871 -1.1035
C 0.1900 -0.2455 -2.2534
C 0.1187 0.4674 -3.5765
C -0.7280 -0.0894 -4.6821
C -1.1544 1.1639 -3.9630
H -1.4712 -2.1083 5.4449
H -1.8236 -2.1872 3.7006
H -2.1894 -0.7194 4.5937
H 1.5105 0.8804 3.4859
H 1.9036 -0.6139 2.6373
H 1.9686 1.4030 1.1474
H 0.2681 1.6892 1.4732
H -0.2959 -0.5231 0.4608
H 1.4046 -0.8232 0.1610
H 1.4970 1.1829 -1.3255
H -0.2044 1.4789 -1.0375
H 0.9234 -1.0552 -2.3064
H -0.7776 -0.7160 -2.0528
H 1.0357 0.9561 -3.8819
H -0.3758 0.0072 -5.6974
H -1.2782 -0.9958 -4.4759
H -1.0919 2.0997 -4.4964
H -1.9853 1.0863 -3.2763

CCc1cnc(CN)nc1, C7H11N3

Rotational constants (GHz): 3.696, 0.707, 0.646

21
CCc1cnc(CN)nc1 C7H11N3
C -0.2797 1.0021 3.1054
C 0.8494 1.2439 2.1050
C 0.6087 0.5330 0.8066
C 1.0362 -0.7702 0.5791
N 0.7861 -1.4359 -0.5478
C 0.0881 -0.7826 -1.4815
C -0.1820 -1.5144 -2.7757
N -1.4315 -1.1877 -3.4404
N -0.3612 0.4710 -1.3820
C -0.0964 1.1098 -0.2429
H -0.0894 1.5228 4.0425
H -0.3822 -0.0611 3.3196
H -1.2300 1.3538 2.7053
H 0.9518 2.3137 1.9175
H 1.7955 0.9055 2.5301
H 1.6056 -1.3006 1.3349
H 0.6414 -1.2912 -3.4580
H -0.1378 -2.5822 -2.5737
H -1.5077 -0.1813 -3.5156
H -2.2082 -1.4789 -2.8606
H -0.4565 2.1304 -0.1678